Conformers, computed (gas phase, atoms numbered as in the SMILES, hydrogens last, from a machine-learned potential, ±0.1 kcal/mol)

CC(=O)/C=C/c1ccc(C(F)(F)F)cc1

conformer,shape,relative energy (kcal/mol)
1,C1-C2-C4-C5 -1°; C4-C5-C6-C7 -1°; C8-C9-C10-F11 -155°,0.00
2,C1-C2-C4-C5 1°; C4-C5-C6-C7 -7°; C8-C9-C10-F11 140°,0.05
3,C1-C2-C4-C5 178°; C4-C5-C6-C7 170°; C8-C9-C10-F11 -163°,0.26

CC(=O)/C=C\c1ccc(C(F)(F)F)cc1

conformer,shape,relative energy (kcal/mol)
1,C1-C2-C4-C5 -161°; C4-C5-C6-C7 -16°; C8-C9-C10-F11 24°,0.00
2,C1-C2-C4-C5 -162°; C4-C5-C6-C7 -17°; C8-C9-C10-F11 -121°,0.02
3,C1-C2-C4-C5 -39°; C4-C5-C6-C7 -45°; C8-C9-C10-F11 -42°,0.32

CC(=O)/C=C/c1ccc(N)cc1

conformer,shape,relative energy (kcal/mol)
1,C1-C2-C4-C5 0°; C4-C5-C6-C7 -180°; C8-C9-N10-H20 157°,0.00
2,C1-C2-C4-C5 179°; C4-C5-C6-C7 179°; C8-C9-N10-H20 157°,0.39